Conformers, calculated (isolated molecules, atoms numbered as in the SMILES, hydrogens last, ±0.004 eV)

COC(=O)[C@@H]1CCC[C@@H]1Cc1ccccc1CN

conformer: shape | ΔE (eV)
1: C1-O2-C3-O4 2°; O2-C3-C5-C6 -179°; C8-C9-C10-C11 73°; C9-C10-C11-C12 -96°; C15-C16-C17-N18 -105° | 0.000
2: C1-O2-C3-O4 -1°; O2-C3-C5-C6 -92°; C8-C9-C10-C11 -179°; C9-C10-C11-C12 96°; C15-C16-C17-N18 92° | 0.033
3: C1-O2-C3-O4 4°; O2-C3-C5-C6 -177°; C8-C9-C10-C11 177°; C9-C10-C11-C12 105°; C15-C16-C17-N18 104° | 0.055
4: C1-O2-C3-O4 -1°; O2-C3-C5-C6 41°; C8-C9-C10-C11 163°; C9-C10-C11-C12 91°; C15-C16-C17-N18 105° | 0.057

COC(=O)[C@@H]1CCC[C@@H]1N[C@@]1(N)C[C@H](NC(=O)NC2CNC2)CS1

1: C1-O2-C3-O4 0°; O2-C3-C5-C6 -89°; C8-C9-N10-C11 155°; C9-N10-C11-N12 -67°; N10-C11-N12-H37 -171°; hydrogen bond N10-H···O4 2.29 Å | 0.000
2: C1-O2-C3-O4 -1°; O2-C3-C5-C6 -14°; C8-C9-N10-C11 108°; C9-N10-C11-N12 76°; N10-C11-N12-H37 -143°; hydrogen bond N12-H···O4 2.08 Å | 0.045
3: C1-O2-C3-O4 2°; O2-C3-C5-C6 -142°; C8-C9-N10-C11 100°; C9-N10-C11-N12 170°; N10-C11-N12-H37 61°; hydrogen bond N10-H···O4 2.14 Å | 0.058
4: C1-O2-C3-O4 0°; O2-C3-C5-C6 -13°; C8-C9-N10-C11 80°; C9-N10-C11-N12 -73°; N10-C11-N12-H37 -53°; hydrogen bond N10-H···O4 2.10 Å; hydrogen bond N15-H···N12 2.14 Å | 0.092
5: C1-O2-C3-O4 -3°; O2-C3-C5-C6 31°; C8-C9-N10-C11 90°; C9-N10-C11-N12 164°; N10-C11-N12-H37 167° | 0.126

COC(=O)[C@@H]1CCC[C@@H]1N[C@]1(N)C[C@@H](NC(=O)NC2CNC2)CS1

1: C1-O2-C3-O4 3°; O2-C3-C5-C6 -153°; C8-C9-N10-C11 88°; C9-N10-C11-N12 -66°; N10-C11-N12-H37 80°; hydrogen bond N15-H···N12 2.11 Å | 0.000
2: C1-O2-C3-O4 -3°; O2-C3-C5-C6 38°; C8-C9-N10-C11 154°; C9-N10-C11-N12 60°; N10-C11-N12-H37 49°; hydrogen bond N12-H···O4 2.21 Å | 0.084
3: C1-O2-C3-O4 0°; O2-C3-C5-C6 -92°; C8-C9-N10-C11 80°; C9-N10-C11-N12 68°; N10-C11-N12-H37 -66°; hydrogen bond N15-H···N12 2.12 Å | 0.110
4: C1-O2-C3-O4 -2°; O2-C3-C5-C6 22°; C8-C9-N10-C11 103°; C9-N10-C11-N12 -69°; N10-C11-N12-H37 164°; hydrogen bond N10-H···O4 2.24 Å; hydrogen bond N15-H···N21 1.94 Å | 0.140
5: C1-O2-C3-O4 -5°; O2-C3-C5-C6 42°; C8-C9-N10-C11 62°; C9-N10-C11-N12 37°; N10-C11-N12-H37 59° | 0.179

COC(=O)[C@@H]1CCC[C@@H]1N[C@]1(N)C[C@H](NC(=O)NC2CNC2)CS1

1: C1-O2-C3-O4 5°; O2-C3-C5-C6 -147°; C8-C9-N10-C11 150°; C9-N10-C11-N12 58°; N10-C11-N12-H37 54° | 0.000
2: C1-O2-C3-O4 6°; O2-C3-C5-C6 -166°; C8-C9-N10-C11 93°; C9-N10-C11-N12 58°; N10-C11-N12-H37 172° | 0.070
3: C1-O2-C3-O4 0°; O2-C3-C5-C6 -141°; C8-C9-N10-C11 132°; C9-N10-C11-N12 175°; N10-C11-N12-H37 -58°; hydrogen bond N10-H···O4 2.30 Å | 0.111
4: C1-O2-C3-O4 6°; O2-C3-C5-C6 -162°; C8-C9-N10-C11 97°; C9-N10-C11-N12 60°; N10-C11-N12-H37 56° | 0.140
5: C1-O2-C3-O4 0°; O2-C3-C5-C6 -162°; C8-C9-N10-C11 53°; C9-N10-C11-N12 -82°; N10-C11-N12-H37 -177° | 0.247